## Conformers (calculated, gas phase, atoms numbered as in the SMILES, hydrogens last, machine-learned potential, ±0.1 kcal/mol)

### Cc1ccc(CN(C=O)CC(N)=O)cc1

{"conformer": "1", "shape": "C4-C5-C6-N7 -71°; C5-C6-N7-C8 130°; C6-N7-C8-O9 168°; C6-N7-C10-C11 -81°; N7-C10-C11-N12 -78°; hydrogen bond N12-H···O9 2.13 Å", "energy_above_the_lowest_kcal_per_mol": 0.00}
{"conformer": "2", "shape": "C4-C5-C6-N7 -72°; C5-C6-N7-C8 129°; C6-N7-C8-O9 167°; C6-N7-C10-C11 -80°; N7-C10-C11-N12 -79°; hydrogen bond N12-H···O9 2.14 Å", "energy_above_the_lowest_kcal_per_mol": 0.01}
{"conformer": "3", "shape": "C4-C5-C6-N7 69°; C5-C6-N7-C8 -125°; C6-N7-C8-O9 -170°; C6-N7-C10-C11 84°; N7-C10-C11-N12 77°; hydrogen bond N12-H···O9 2.12 Å", "energy_above_the_lowest_kcal_per_mol": 0.02}
{"conformer": "4", "shape": "C4-C5-C6-N7 118°; C5-C6-N7-C8 120°; C6-N7-C8-O9 172°; C6-N7-C10-C11 -88°; N7-C10-C11-N12 -76°; hydrogen bond N12-H···O9 2.09 Å", "energy_above_the_lowest_kcal_per_mol": 0.03}
{"conformer": "5", "shape": "C4-C5-C6-N7 -86°; C5-C6-N7-C8 93°; C6-N7-C8-O9 -167°; C6-N7-C10-C11 85°; N7-C10-C11-N12 55°; hydrogen bond N12-H···O9 2.07 Å", "energy_above_the_lowest_kcal_per_mol": 0.90}

### Cc1ccc(CN(C=O)CN)cc1

{"conformer": "1", "shape": "C4-C5-C6-N7 -106°; C5-C6-N7-C8 -106°; C6-N7-C8-O9 171°; C6-N7-C10-N11 -96°; N7-C10-N11-H24 -62°", "energy_above_the_lowest_kcal_per_mol": 0.00}
{"conformer": "2", "shape": "C4-C5-C6-N7 -66°; C5-C6-N7-C8 105°; C6-N7-C8-O9 2°; C6-N7-C10-N11 -71°; N7-C10-N11-H24 67°", "energy_above_the_lowest_kcal_per_mol": 0.45}
{"conformer": "3", "shape": "C4-C5-C6-N7 46°; C5-C6-N7-C8 -125°; C6-N7-C8-O9 -172°; C6-N7-C10-N11 96°; N7-C10-N11-H24 61°", "energy_above_the_lowest_kcal_per_mol": 0.64}
{"conformer": "4", "shape": "C4-C5-C6-N7 -107°; C5-C6-N7-C8 -100°; C6-N7-C8-O9 -5°; C6-N7-C10-N11 -91°; N7-C10-N11-H24 67°", "energy_above_the_lowest_kcal_per_mol": 1.83}
{"conformer": "5", "shape": "C4-C5-C6-N7 88°; C5-C6-N7-C8 -82°; C6-N7-C8-O9 1°; C6-N7-C10-N11 -62°; N7-C10-N11-H24 -66°", "energy_above_the_lowest_kcal_per_mol": 2.42}

### Cc1ccc(CN(C=O)COC(F)(F)F)cc1

{"conformer": "1", "shape": "C4-C5-C6-N7 -108°; C5-C6-N7-C8 -109°; C6-N7-C8-O9 1°; C6-N7-C10-O11 71°; N7-C10-O11-C12 90°", "energy_above_the_lowest_kcal_per_mol": 0.00}
{"conformer": "2", "shape": "C4-C5-C6-N7 -68°; C5-C6-N7-C8 111°; C6-N7-C8-O9 -3°; C6-N7-C10-O11 -75°; N7-C10-O11-C12 149°", "energy_above_the_lowest_kcal_per_mol": 0.04}
{"conformer": "3", "shape": "C4-C5-C6-N7 -107°; C5-C6-N7-C8 -111°; C6-N7-C8-O9 3°; C6-N7-C10-O11 75°; N7-C10-O11-C12 -150°", "energy_above_the_lowest_kcal_per_mol": 0.05}
{"conformer": "4", "shape": "C4-C5-C6-N7 -68°; C5-C6-N7-C8 107°; C6-N7-C8-O9 -2°; C6-N7-C10-O11 -77°; N7-C10-O11-C12 142°", "energy_above_the_lowest_kcal_per_mol": 0.06}
{"conformer": "5", "shape": "C4-C5-C6-N7 -109°; C5-C6-N7-C8 -117°; C6-N7-C8-O9 3°; C6-N7-C10-O11 75°; N7-C10-O11-C12 -163°", "energy_above_the_lowest_kcal_per_mol": 0.13}

### Cc1ccc(CN(C=O)CS)cc1

{"conformer": "1", "shape": "C4-C5-C6-N7 -57°; C5-C6-N7-C8 133°; C6-N7-C8-O9 167°; C6-N7-C10-S11 -78°; N7-C10-S11-H24 -71°", "energy_above_the_lowest_kcal_per_mol": 0.00}
{"conformer": "2", "shape": "C4-C5-C6-N7 -109°; C5-C6-N7-C8 -108°; C6-N7-C8-O9 0°; C6-N7-C10-S11 68°; N7-C10-S11-H24 66°", "energy_above_the_lowest_kcal_per_mol": 0.84}
{"conformer": "3", "shape": "C4-C5-C6-N7 54°; C5-C6-N7-C8 -133°; C6-N7-C8-O9 -173°; C6-N7-C10-S11 65°; N7-C10-S11-H24 -84°", "energy_above_the_lowest_kcal_per_mol": 1.24}
{"conformer": "4", "shape": "C4-C5-C6-N7 125°; C5-C6-N7-C8 132°; C6-N7-C8-O9 173°; C6-N7-C10-S11 -65°; N7-C10-S11-H24 85°", "energy_above_the_lowest_kcal_per_mol": 1.25}
{"conformer": "5", "shape": "C4-C5-C6-N7 107°; C5-C6-N7-C8 103°; C6-N7-C8-O9 3°; C6-N7-C10-S11 93°; N7-C10-S11-H24 -67°", "energy_above_the_lowest_kcal_per_mol": 1.60}

### Cc1ccc(CN(C=O)Cc2ccncc2)cc1

{"conformer": "1", "shape": "C4-C5-C6-N7 57°; C5-C6-N7-C8 -120°; C6-N7-C8-O9 179°; C6-N7-C10-C11 -87°; N7-C10-C11-C12 115°", "energy_above_the_lowest_kcal_per_mol": 0.00}
{"conformer": "2", "shape": "C4-C5-C6-N7 -120°; C5-C6-N7-C8 -120°; C6-N7-C8-O9 179°; C6-N7-C10-C11 -86°; N7-C10-C11-C12 -63°", "energy_above_the_lowest_kcal_per_mol": 0.01}
{"conformer": "3", "shape": "C4-C5-C6-N7 -57°; C5-C6-N7-C8 121°; C6-N7-C8-O9 -179°; C6-N7-C10-C11 87°; N7-C10-C11-C12 -116°", "energy_above_the_lowest_kcal_per_mol": 0.13}
{"conformer": "4", "shape": "C4-C5-C6-N7 -53°; C5-C6-N7-C8 130°; C6-N7-C8-O9 172°; C6-N7-C10-C11 -67°; N7-C10-C11-C12 110°", "energy_above_the_lowest_kcal_per_mol": 0.34}
{"conformer": "5", "shape": "C4-C5-C6-N7 -62°; C5-C6-N7-C8 112°; C6-N7-C8-O9 2°; C6-N7-C10-C11 -62°; N7-C10-C11-C12 128°", "energy_above_the_lowest_kcal_per_mol": 0.70}

### N#CCCN(C=O)CC(F)(F)F

{"conformer": "1", "shape": "C2-C3-C4-N5 59°; C3-C4-N5-C6 76°; C4-N5-C6-O7 0°; C4-N5-C8-C9 -84°; N5-C8-C9-F10 -60°", "energy_above_the_lowest_kcal_per_mol": 0.00}
{"conformer": "2", "shape": "C2-C3-C4-N5 -178°; C3-C4-N5-C6 -74°; C4-N5-C6-O7 3°; C4-N5-C8-C9 -80°; N5-C8-C9-F10 -58°", "energy_above_the_lowest_kcal_per_mol": 1.72}
{"conformer": "3", "shape": "C2-C3-C4-N5 178°; C3-C4-N5-C6 77°; C4-N5-C6-O7 -1°; C4-N5-C8-C9 -84°; N5-C8-C9-F10 59°", "energy_above_the_lowest_kcal_per_mol": 2.35}
{"conformer": "4", "shape": "C2-C3-C4-N5 62°; C3-C4-N5-C6 -101°; C4-N5-C6-O7 176°; C4-N5-C8-C9 83°; N5-C8-C9-F10 178°", "energy_above_the_lowest_kcal_per_mol": 2.59}
{"conformer": "5", "shape": "C2-C3-C4-N5 60°; C3-C4-N5-C6 67°; C4-N5-C6-O7 -5°; C4-N5-C8-C9 80°; N5-C8-C9-F10 -64°", "energy_above_the_lowest_kcal_per_mol": 3.31}